**Isomers of C15H26N2O4 (calculated, isolated molecules, 298.15 K, machine-learned potential, ±0.3 kcal/mol)**

isomer: enthalpy above the lowest of these (kcal/mol)
O=C(O[C@]12CCCC[C@H]1CNCO2)[C@H]1CCN[C@H]1CCO: 0.0
O=C(O[C@]12CCCC[C@@H]1CNCO2)[C@H]1CCN[C@H]1CCO: 0.3
O=C(O[C@]12CCCC[C@H]1CNCO2)[C@H]1CCN[C@@H]1CCO: 0.3
O=C(O[C@]12CCCC[C@@H]1CNCO2)[C@H]1CCN[C@@H]1CCO: 1.2